**Vibrations (computed, gas phase, harmonic)**

**CC(C)(C)C1=C[C@H]1F, C7H11F**

Harmonic vibrations (cm^-1): 40, 111, 157, 217, 266, 272, 280, 345, 350, 391, 465, 510, 621, 674, 783, 849, 952, 954, 957, 966, 968, 1032, 1053, 1062, 1118, 1224, 1248, 1263, 1295, 1353, 1400, 1403, 1430, 1484, 1492, 1493, 1508, 1509, 1524, 1793, 3031, 3033, 3036, 3110, 3112, 3114, 3116, 3117, 3123, 3154, 3279
Zero-point energy: 101.6 kcal/mol
Entropy at 298.15 K (vibrations below 60 cm^-1 counted as 60): 387.4 J/(mol K)
Rotational constants (GHz): 3.247, 1.379, 1.270

**CC(C)(C)[C@H]1C=C1[C@H]1CO1, C9H14O**

Harmonic vibrations (cm^-1): 56, 60, 113, 156, 213, 232, 243, 278, 283, 322, 351, 384, 445, 499, 513, 562, 700, 733, 764, 840, 876, 901, 946, 952, 957, 964, 984, 1038, 1047, 1082, 1090, 1122, 1159, 1173, 1229, 1248, 1256, 1286, 1308, 1381, 1397, 1399, 1408, 1430, 1484, 1487, 1488, 1506, 1510, 1520, 1523, 1815, 3020, 3024, 3028, 3053, 3097, 3098, 3100, 3102, 3104, 3108, 3115, 3152, 3212, 3277
Zero-point energy: 130.4 kcal/mol
Entropy at 298.15 K (vibrations below 60 cm^-1 counted as 60): 429.1 J/(mol K)
Rotational constants (GHz): 2.351, 0.869, 0.774

**CC(C)(C)[C@H]1C=C1[C@@H]1CO1, C9H14O**

Harmonic vibrations (cm^-1): 51, 68, 94, 162, 224, 238, 250, 288, 296, 323, 353, 384, 466, 483, 509, 556, 705, 744, 765, 837, 873, 904, 948, 955, 958, 961, 986, 1040, 1050, 1081, 1090, 1122, 1158, 1173, 1230, 1247, 1260, 1281, 1309, 1380, 1396, 1397, 1404, 1429, 1485, 1490, 1492, 1508, 1512, 1519, 1525, 1821, 3018, 3021, 3026, 3036, 3092, 3098, 3098, 3103, 3104, 3108, 3112, 3158, 3211, 3279
Zero-point energy: 130.4 kcal/mol
Entropy at 298.15 K (vibrations below 60 cm^-1 counted as 60): 427.5 J/(mol K)
Rotational constants (GHz): 2.299, 0.926, 0.814

**CC(C)(C)[C@H]1C=C1C=O, C8H12O**

Harmonic vibrations (cm^-1): 44, 66, 137, 191, 225, 237, 277, 294, 305, 335, 358, 386, 496, 528, 582, 720, 760, 776, 896, 949, 954, 961, 966, 1002, 1040, 1050, 1081, 1091, 1236, 1250, 1260, 1310, 1381, 1400, 1402, 1406, 1431, 1485, 1488, 1492, 1509, 1511, 1523, 1720, 1768, 2967, 3021, 3023, 3027, 3071, 3097, 3098, 3101, 3102, 3108, 3111, 3271
Zero-point energy: 111.9 kcal/mol
Entropy at 298.15 K (vibrations below 60 cm^-1 counted as 60): 412.2 J/(mol K)
Rotational constants (GHz): 2.691, 1.131, 0.974

**CC(C)(C)[C@H]1C=C1CCl, C8H13Cl**

Harmonic vibrations (cm^-1): 44, 48, 111, 163, 225, 244, 255, 282, 286, 311, 344, 373, 401, 521, 580, 709, 752, 763, 769, 902, 926, 946, 953, 957, 989, 1026, 1037, 1047, 1083, 1188, 1198, 1246, 1257, 1299, 1315, 1386, 1398, 1404, 1430, 1475, 1485, 1486, 1489, 1507, 1511, 1520, 1831, 3019, 3022, 3027, 3038, 3078, 3095, 3097, 3100, 3101, 3102, 3109, 3129, 3286
Zero-point energy: 118.2 kcal/mol
Entropy at 298.15 K (vibrations below 60 cm^-1 counted as 60): 426.7 J/(mol K)
Rotational constants (GHz): 3.110, 0.624, 0.600

**CC(C)(C)[C@H]1C=C1c1ccc([N+](=O)[O-])cc1, C13H15NO2**

Harmonic vibrations (cm^-1): 27, 34, 47, 62, 93, 129, 218, 227, 234, 244, 268, 286, 287, 338, 349, 379, 385, 419, 432, 496, 511, 530, 547, 611, 644, 688, 726, 739, 763, 778, 850, 861, 878, 886, 921, 947, 953, 958, 988, 998, 1014, 1033, 1039, 1047, 1086, 1117, 1132, 1171, 1192, 1239, 1258, 1258, 1304, 1319, 1340, 1381, 1384, 1398, 1403, 1429, 1436, 1485, 1487, 1489, 1507, 1512, 1520, 1526, 1581, 1642, 1648, 1791, 3021, 3022, 3027, 3043, 3097, 3098, 3101, 3101, 3102, 3108, 3198, 3202, 3236, 3236, 3275
Zero-point energy: 158.3 kcal/mol
Entropy at 298.15 K (vibrations below 60 cm^-1 counted as 60): 520.2 J/(mol K)
Rotational constants (GHz): 1.500, 0.222, 0.206